Reaction enthalpies from bond strengths, computed (gas phase, 298.15 K, bond dissociation enthalpies in kJ/mol, ±2 kJ/mol):

COP(=O)(OC)OCC(=O)NCN + BrBr (bromine) -> COP(=O)(OC)OCC(=O)NCBr + NBr
Broken: C-N in COP(=O)(OC)OCC(=O)NCN 345.6, Br-Br in BrBr (bromine) 192.5
Formed: C-Br in COP(=O)(OC)OCC(=O)NCBr 273.1, N-Br in NBr 217.8
ΔH = 538.1 - 490.9 = 47.2 kJ/mol

COc1ccc(CC(=O)NCB(O)O)cc1 + CCl (chloromethane) -> COC (dimethyl ether) + O=C(Cc1ccc(Cl)cc1)NCB(O)O
Broken: O-C in COc1ccc(CC(=O)NCB(O)O)cc1 428.0, C-Cl in CCl (chloromethane) 349.7
Formed: O-C in COC (dimethyl ether) 349.5, C-Cl in O=C(Cc1ccc(Cl)cc1)NCB(O)O 399.6
ΔH = 777.7 - 749.1 = 28.6 kJ/mol

CP(C)(=O)CC(=O)NC[N+](=O)[O-] + Br (hydrogen bromide) -> O=[N+]([O-])CBr + CP(C)(=O)CC(N)=O
Broken: C-N in CP(C)(=O)CC(=O)NC[N+](=O)[O-] 423.4, Br-H in Br (hydrogen bromide) 364.7
Formed: C-Br in O=[N+]([O-])CBr 265.3, N-H in CP(C)(=O)CC(N)=O 477.9
ΔH = 788.1 - 743.2 = 44.9 kJ/mol

CS(=O)(=O)CC(=O)NCC#N + OO (hydrogen peroxide) -> CS(=O)(=O)CC(=O)O + N#CCNO
Broken: C-N in CS(=O)(=O)CC(=O)NCC#N 426.5, O-O in OO (hydrogen peroxide) 209.5
Formed: C-O in CS(=O)(=O)CC(=O)O 461.1, N-O in N#CCNO 267.2
ΔH = 636.0 - 728.3 = -92.3 kJ/mol